Computed positions (Å) and forces (eV/Å, ±0.009), one bond to hydrogen stretched or pressed. Atoms in the order of the SMILES, hydrogens last

molecule                           bond    relaxed length (Å)  length (Å)  force on H, away from its neighbour (eV/Å)  energy above the relaxed shape (eV)
C=C[C@@H](S/C=C\C1CC1)c1ccc(F)cc1  C5–H21  1.08                1.30        -4.08                                       0.54
COC/C=C\C=C\CO                     C8–H19  1.10                1.01        3.59                                        0.14
CC(C)NC(=O)NCl                     N7–H17  1.01                1.32        -5.41                                       1.13

**C=C[C@@H](S/C=C\C1CC1)c1ccc(F)cc1**

31
positions, forces
C 3.00 -1.40 0.80 0.02 0.01 0.00
C 1.69 -1.61 0.82 -0.04 0.00 0.04
C 0.68 -0.51 0.93 0.03 0.01 0.02
S -0.28 -0.35 -0.63 0.20 -0.05 -0.06
C 1.00 0.05 -1.75 3.15 -1.84 0.56
C 0.84 0.89 -2.79 0.20 -0.10 0.00
C -0.38 1.65 -3.10 -0.05 0.00 0.05
C -0.23 2.95 -3.86 0.02 0.01 0.00
C -0.82 1.75 -4.55 -0.05 0.00 -0.02
C -0.31 -0.73 2.04 0.00 0.00 -0.03
C -0.39 0.16 3.10 -0.02 -0.01 0.02
C -1.29 -0.04 4.14 0.00 -0.01 -0.01
C -2.12 -1.14 4.10 -0.01 0.00 0.01
F -2.99 -1.35 5.10 0.01 0.01 0.00
C -2.08 -2.05 3.05 0.03 0.00 -0.04
C -1.17 -1.84 2.02 -0.02 0.00 0.05
H 3.70 -2.22 0.72 0.00 -0.01 0.01
H 3.41 -0.40 0.87 0.00 -0.01 0.00
H 1.29 -2.61 0.74 0.00 0.00 0.00
H 1.19 0.44 1.09 -0.01 -0.02 -0.01
H 2.12 -0.58 -1.58 -3.52 1.99 -0.56
H 1.67 1.00 -3.47 0.00 0.01 -0.01
H -1.16 1.61 -2.36 0.01 0.00 -0.02
H 0.77 3.25 -4.13 0.00 0.00 0.00
H -0.90 3.76 -3.59 0.00 0.00 0.00
H -0.21 1.25 -5.28 0.02 -0.01 -0.01
H -1.88 1.74 -4.74 0.02 0.00 0.01
H 0.26 1.02 3.12 0.01 0.01 0.00
H -1.36 0.65 4.97 0.00 0.01 0.00
H -2.74 -2.90 3.05 -0.01 0.00 0.01
H -1.13 -2.53 1.20 0.00 -0.01 -0.01

**COC/C=C\C=C\CO**

21
positions, forces
C 0.59 -2.75 -1.08 0.01 0.02 -0.01
O -0.69 -2.65 -1.67 -0.01 0.00 -0.01
C -1.38 -1.49 -1.24 0.00 0.00 0.01
C -0.79 -0.24 -1.81 0.00 0.01 -0.02
C -0.29 0.80 -1.12 0.00 -0.02 0.01
C -0.21 0.92 0.33 0.01 0.04 0.01
C 0.28 2.01 0.94 0.02 0.09 -0.07
C 0.38 2.15 2.42 1.19 2.75 -1.53
O 1.72 2.37 2.85 0.09 0.04 0.02
H 0.50 -2.82 0.01 0.00 0.00 0.00
H 1.04 -3.66 -1.46 0.00 0.00 0.00
H 1.22 -1.90 -1.33 -0.01 -0.01 0.01
H -1.42 -1.46 -0.15 0.00 0.00 0.00
H -2.40 -1.61 -1.60 0.01 0.00 0.00
H -0.77 -0.20 -2.89 0.00 0.00 0.01
H 0.10 1.65 -1.68 0.00 -0.01 0.01
H -0.57 0.11 0.94 -0.01 -0.03 0.00
H 0.65 2.84 0.35 0.00 -0.01 -0.01
H -0.01 1.33 2.87 -1.34 -2.91 1.61
H -0.18 3.01 2.77 0.03 0.06 -0.04
H 2.26 1.66 2.50 0.00 -0.01 0.00

**CC(C)NC(=O)NCl**

17
positions, forces
C 0.68 1.12 1.21 0.01 -0.02 0.01
C -0.05 -0.16 0.84 0.02 -0.06 0.04
C 0.66 -1.40 1.36 -0.03 0.03 -0.02
N -0.19 -0.29 -0.61 -0.04 -0.02 -0.05
C -1.11 0.43 -1.28 -0.04 0.47 -0.08
O -1.92 1.19 -0.77 -0.01 -0.04 0.11
N -1.21 0.18 -2.67 -2.03 3.84 -2.67
Cl 0.20 -0.32 -3.51 0.06 0.04 0.02
H 0.73 1.22 2.30 0.00 0.00 -0.01
H 0.15 1.98 0.82 0.00 0.01 -0.01
H 1.69 1.11 0.82 -0.01 0.00 0.00
H -1.06 -0.12 1.24 -0.01 0.00 0.00
H 0.11 -2.30 1.11 0.00 0.00 0.00
H 0.76 -1.34 2.44 0.00 0.00 0.02
H 1.67 -1.46 0.94 0.02 -0.01 -0.01
H 0.47 -0.84 -1.12 0.03 -0.01 -0.01
H -1.70 1.25 -3.26 2.04 -4.26 2.65